## Calculated tautomeric equilibria (isolated molecules, 298.15 K, machine-learned potential, ±2 kJ/mol)

tautomer A,tautomer B,ΔH (A to B) (kJ/mol),ΔG (A to B) (kJ/mol)
O=C(O)CC(=O)C=CCO,O=C(O)C=C(O)C=CCO,-15.0,-10.6
O=C(O)CC(=O)C=COC(F)(F)F,O=C(O)C=C(O)C=COC(F)(F)F,-19.0,-15.3
O=C(O)CC(=O)C=COC(F)(F)F,O=C(C=COC(F)(F)F)C=C(O)O,9.5,12.4
O=C(O)CC=CC(=O)CC(F)F,OC(O)=CC=CC(O)=CC(F)F,113.6,114.7
O=C(O)CC=CC(=O)CC(F)F,O=C(C=CC=C(O)O)CC(F)F,72.5,74.1
O=C(O)CC=CC(=O)CC(F)F,O=C(O)C=CCC(O)=CC(F)F,42.6,45.1
O=C(O)CC=CC(=O)CC(F)F,O=C(O)C=CC=C(O)CC(F)F,18.8,20.1